Acidities of OCCOCS, calculated (gas phase, 298.15 K, machine-learned potential, ±0.4 kcal/mol)

ion formed: atom | deprotonation enthalpy (kcal/mol)
- OCCOC[S-]: S | 342.5